Calculated vibrations (isolated molecules, harmonic):

COc1ccnc2cccc(N(C)[C@]3(SC)CC[C@@H](CCO)C3)c12, C19H26N2O2S:

Harmonic vibrations (cm^-1): 22, 28, 45, 53, 72, 95, 116, 122, 136, 141, 156, 166, 184, 199, 223, 233, 247, 260, 269, 272, 280, 300, 320, 340, 346, 367, 371, 401, 458, 470, 480, 508, 518, 534, 546, 558, 568, 582, 597, 630, 659, 698, 708, 740, 778, 786, 805, 818, 823, 831, 850, 863, 885, 918, 934, 960, 973, 975, 975, 981, 994, 1000, 1008, 1029, 1036, 1066, 1086, 1097, 1112, 1122, 1140, 1144, 1150, 1162, 1168, 1178, 1184, 1206, 1214, 1221, 1243, 1245, 1249, 1265, 1290, 1296, 1303, 1321, 1332, 1341, 1351, 1354, 1371, 1380, 1383, 1401, 1410, 1419, 1435, 1438, 1454, 1476, 1477, 1478, 1485, 1492, 1496, 1500, 1503, 1506, 1511, 1516, 1517, 1522, 1550, 1618, 1637, 1653, 2971, 3007, 3012, 3022, 3024, 3045, 3047, 3053, 3065, 3077, 3081, 3084, 3097, 3099, 3116, 3125, 3130, 3133, 3144, 3153, 3160, 3190, 3207, 3215, 3233, 3702
Zero-point energy: 1118 kJ/mol
Entropy at 298.15 K (vibrations below 60 cm^-1 counted as 60): 660.7 J/(mol K)
Rotational constants (GHz): 0.336, 0.168, 0.155

O=C(O)OB(O)c1cccc([C@H](F)c2csnn2)c1/C=N/O, C11H9BFN3O5S:

Harmonic vibrations (cm^-1): 8, 29, 35, 44, 58, 65, 72, 92, 134, 148, 164, 178, 211, 222, 232, 269, 302, 327, 346, 366, 402, 414, 430, 458, 494, 540, 547, 563, 565, 595, 613, 654, 657, 699, 708, 739, 766, 787, 791, 807, 816, 830, 849, 870, 902, 906, 959, 960, 969, 1000, 1012, 1016, 1058, 1090, 1113, 1140, 1181, 1206, 1228, 1238, 1247, 1274, 1296, 1297, 1317, 1339, 1356, 1400, 1408, 1441, 1452, 1483, 1502, 1530, 1617, 1628, 1680, 1791, 3141, 3170, 3191, 3207, 3228, 3256, 3673, 3805, 3822
Zero-point energy: 553 kJ/mol
Entropy at 298.15 K (vibrations below 60 cm^-1 counted as 60): 616.1 J/(mol K)
Rotational constants (GHz): 0.413, 0.159, 0.134